## Computed bond dissociation enthalpies of CCCC=C=CF (gas phase, 298.15 K, from a machine-learned potential, ±0.4 kcal/mol)

| bond | radicals formed | bond dissociation enthalpy (kcal/mol) |
| --- | --- | --- |
| C-H | CCCC=C=[C]F + hydrogen atom, [H] | 103.5 |
| C-H | [CH2]CCC=C=CF + hydrogen atom, [H] | 101.9 |
| C-H | C[CH]CC=C=CF + hydrogen atom, [H] | 99.0 |
| C-F | [CH]=C=CCCC + fluorine atom, [F] | 97.9 |
| C-C | methyl radical, [CH3] + [CH2]CC=C=CF | 89.5 |
| C-H | CCC[C]=C=CF + hydrogen atom, [H] | 86.5 |
| C-H | CC[CH]C=C=CF + hydrogen atom, [H] | 85.7 |
| C-C | [CH2]CC + [CH]=C=CF | 78.9 |
| C-C | ethyl radical, [CH2]C + [CH2]C=C=CF | 75.4 |